Calculated isomers (gas phase, 298.15 K, ±0.7 kcal/mol)

C10H11F2NO4S

isomer,relative enthalpy (kcal/mol)
COC(=O)CS(=O)(=O)c1ccc(C(C)(F)F)nc1,0.0
COc1c(S(C)(=O)=O)cc(C(C)=O)nc1C(F)F,20.0

C8H8N2O2

isomer,relative enthalpy (kcal/mol)
CC(=O)c1cc(C=O)cc(N)n1,0.0
CC(=O)c1cnc(C(C)=O)cn1,9.4
O=C(O)c1cnc(C2CC2)cn1,13.0
C=Cc1cnc(OC(C)=O)cn1,15.1
C=Cc1cnc(C(=O)OC)cn1,20.0